Calculated vibrations (gas phase, harmonic)

**CP(C)c1cc(S(=O)(=O)NC(F)F)[nH]n1, C6H10F2N3O2PS**

Vibrational wavenumbers, cm⁻¹: 14, 24, 35, 56, 89, 106, 141, 172, 182, 202, 208, 244, 265, 283, 329, 361, 370, 416, 445, 484, 537, 541, 572, 602, 606, 667, 684, 692, 712, 728, 833, 848, 895, 921, 936, 972, 979, 1022, 1077, 1100, 1143, 1172, 1191, 1206, 1266, 1315, 1329, 1335, 1348, 1397, 1411, 1430, 1464, 1469, 1470, 1475, 1484, 1492, 1542, 3034, 3037, 3126, 3127, 3133, 3135, 3164, 3273, 3575, 3644
Zero-point energy: 112.3 kcal/mol
Entropy at 298.15 K (vibrations below 60 cm^-1 counted as 60): 538.5 J/(mol K)
Rotational constants (GHz): 0.913, 0.253, 0.223

**CO/C(Cc1ccco1)=N/CC(N)=O, C9H12N2O3**

Vibrational wavenumbers, cm⁻¹: 24, 30, 40, 53, 79, 117, 162, 198, 219, 257, 267, 297, 304, 361, 452, 482, 545, 552, 582, 609, 638, 683, 699, 748, 800, 825, 865, 880, 895, 901, 924, 964, 992, 1029, 1060, 1100, 1106, 1114, 1173, 1186, 1190, 1228, 1245, 1264, 1278, 1323, 1343, 1368, 1399, 1424, 1462, 1475, 1480, 1493, 1512, 1551, 1593, 1646, 1739, 1770, 3037, 3053, 3077, 3091, 3130, 3137, 3170, 3260, 3271, 3294, 3596, 3745
Zero-point energy: 131.3 kcal/mol
Entropy at 298.15 K (vibrations below 60 cm^-1 counted as 60): 500.4 J/(mol K)
Rotational constants (GHz): 0.971, 0.423, 0.329